Calculated tautomers (gas phase, 298.15 K, ±1.5 kJ/mol)

{"tautomer_a": "CCCC(O)CC=O", "tautomer_b": "CCCC(O)C=CO", "delta_h_a_to_b_kj_per_mol": 41, "delta_g_a_to_b_kj_per_mol": 39, "b_at_equilibrium": "<1"}
{"tautomer_a": "O=C1C=CC(=O)C(S)=C1", "tautomer_b": "O=C1C=CC(=O)C(=S)C1", "delta_h_a_to_b_kj_per_mol": 49, "delta_g_a_to_b_kj_per_mol": 48, "b_at_equilibrium": "<1"}
{"tautomer_a": "O=C1C=CC(=O)C(S)=C1", "tautomer_b": "O=C1C=CC(O)=CC1=S", "delta_h_a_to_b_kj_per_mol": 47, "delta_g_a_to_b_kj_per_mol": 47, "b_at_equilibrium": "<1"}
{"tautomer_a": "COC(=O)CC(N)C=O", "tautomer_b": "COC(O)=CC(N)=CO", "delta_h_a_to_b_kj_per_mol": 108, "delta_g_a_to_b_kj_per_mol": 110, "b_at_equilibrium": "<1"}
{"tautomer_a": "COC(=O)CC(N)C=O", "tautomer_b": "COC(=O)CC(=N)CO", "delta_h_a_to_b_kj_per_mol": 18, "delta_g_a_to_b_kj_per_mol": 17, "b_at_equilibrium": "<1"}
{"tautomer_a": "COC(=O)CC(N)C=O", "tautomer_b": "COC(O)=CC(=N)CO", "delta_h_a_to_b_kj_per_mol": 58, "delta_g_a_to_b_kj_per_mol": 63, "b_at_equilibrium": "<1"}
{"tautomer_a": "COC(=O)CC(N)C=O", "tautomer_b": "COC(=O)CC(N)=CO", "delta_h_a_to_b_kj_per_mol": 20, "delta_g_a_to_b_kj_per_mol": 17, "b_at_equilibrium": "<1"}
{"tautomer_a": "CC(=O)[SiH3]", "tautomer_b": "C=C(O)[SiH3]", "delta_h_a_to_b_kj_per_mol": 24, "delta_g_a_to_b_kj_per_mol": 29, "b_at_equilibrium": "<1"}
{"tautomer_a": "O=C(O)CC(=O)[SiH3]", "tautomer_b": "O=C(O)C=C(O)[SiH3]", "delta_h_a_to_b_kj_per_mol": -22, "delta_g_a_to_b_kj_per_mol": -18, "b_at_equilibrium": ">99"}
{"tautomer_a": "O=CC(F)C=CS", "tautomer_b": "OC=C(F)C=CS", "delta_h_a_to_b_kj_per_mol": 8, "delta_g_a_to_b_kj_per_mol": 7, "b_at_equilibrium": 6}
{"tautomer_a": "O=CC(F)C=CS", "tautomer_b": "O=CC(F)CC=S", "delta_h_a_to_b_kj_per_mol": 6, "delta_g_a_to_b_kj_per_mol": 3, "b_at_equilibrium": 21}
{"tautomer_a": "O=CC(F)C=CS", "tautomer_b": "OC=C(F)CC=S", "delta_h_a_to_b_kj_per_mol": 31, "delta_g_a_to_b_kj_per_mol": 30, "b_at_equilibrium": "<1"}
{"tautomer_a": "Cc1cocc1O", "tautomer_b": "CC1=COCC1=O", "delta_h_a_to_b_kj_per_mol": -25, "delta_g_a_to_b_kj_per_mol": -26, "b_at_equilibrium": ">99"}
{"tautomer_a": "O=C(O)CC1=CC1F", "tautomer_b": "OC(O)=CC1=CC1F", "delta_h_a_to_b_kj_per_mol": 59, "delta_g_a_to_b_kj_per_mol": 63, "b_at_equilibrium": "<1"}
{"tautomer_a": "CC#CCN=C[N+](=O)[O-]", "tautomer_b": "CC#CCN=C=[N+]([O-])O", "delta_h_a_to_b_kj_per_mol": 144, "delta_g_a_to_b_kj_per_mol": 141, "b_at_equilibrium": "<1"}
{"tautomer_a": "CC(=O)CC(C)N=O", "tautomer_b": "CC(O)=CC(C)N=O", "delta_h_a_to_b_kj_per_mol": 33, "delta_g_a_to_b_kj_per_mol": 38, "b_at_equilibrium": "<1"}
{"tautomer_a": "CC(=O)CC(C)N=O", "tautomer_b": "C=C(O)CC(C)N=O", "delta_h_a_to_b_kj_per_mol": 49, "delta_g_a_to_b_kj_per_mol": 51, "b_at_equilibrium": "<1"}
{"tautomer_a": "CC(=O)CC(C)N=O", "tautomer_b": "C=C(O)CC(=C)NO", "delta_h_a_to_b_kj_per_mol": 36, "delta_g_a_to_b_kj_per_mol": 41, "b_at_equilibrium": "<1"}
{"tautomer_a": "CC(=O)CC(C)N=O", "tautomer_b": "CC(=O)CC(C)=NO", "delta_h_a_to_b_kj_per_mol": -72, "delta_g_a_to_b_kj_per_mol": -70, "b_at_equilibrium": ">99"}
{"tautomer_a": "CC(=O)CCN=[N+]=[N-]", "tautomer_b": "C=C(O)CCN=[N+]=[N-]", "delta_h_a_to_b_kj_per_mol": 47, "delta_g_a_to_b_kj_per_mol": 50, "b_at_equilibrium": "<1"}
{"tautomer_a": "CC(=O)CCN=[N+]=[N-]", "tautomer_b": "CC(O)=CCN=[N+]=[N-]", "delta_h_a_to_b_kj_per_mol": 42, "delta_g_a_to_b_kj_per_mol": 43, "b_at_equilibrium": "<1"}